Computed positions (Å), a relaxed molecule. Atoms in no particular order

23
C9H12O2
H -1.170 -1.311 -0.943
C -1.590 -1.454 1.213
H -2.165 -2.351 1.039
H 2.335 -1.993 -3.401
H 0.191 0.340 2.140
O 2.479 -1.424 -2.635
C 0.733 0.649 1.242
H 0.573 2.763 1.820
H -0.198 3.665 -0.279
H 1.792 0.563 1.490
C 0.420 2.100 0.976
C -0.949 -0.821 -0.010
H 2.377 -0.101 -0.628
C 1.294 -1.387 -1.979
O 0.331 -1.995 -2.387
C 1.401 -0.540 -0.783
C 0.415 -0.275 0.096
C -0.004 2.607 -0.179
C -2.109 -0.156 0.693
H -3.052 -0.156 0.168
H -1.907 0.738 1.262
H -0.167 1.984 -1.048
H -1.029 -1.444 2.135

Bonds of each atom but hydrogen, with their lengths:
C2: H3 1.080, C12 1.519, C19 1.491, H23 1.079
O6: H4 0.965, C14 1.355
C7: H5 1.093, H10 1.091, C11 1.508, C17 1.506
C11: C7 1.508, H8 1.084, C18 1.331
C12: H1 1.077, C2 1.519, C17 1.473, C19 1.511
C14: O6 1.355, O15 1.210, C16 1.469
O15: C14 1.210
C16: H13 1.081, C14 1.469, C17 1.347
C17: C7 1.506, C12 1.473, C16 1.347
C18: H9 1.080, C11 1.331, H22 1.082
C19: C2 1.491, C12 1.511, H20 1.079, H21 1.079

Double bonds: C11=C18, C14=O15, C16=C17

SMILES: C=CC/C(=C/C(=O)O)C1CC1

Atoms in the order of the SMILES: C18, C11, C7, C17, C16, C14, O15, O6, C12, C2, C19